**Computed conformers (isolated molecules, atoms numbered as in the SMILES, hydrogens last, ±0.004 eV)**

F[C@]1(/C=C\CCc2[nH]ncc2/C=N/c2cccnc2)CCCOC1

conformer: shape | relative energy (eV)
- 1: F1-C2-C3-C4 -41°; C3-C4-C5-C6 -130°; C4-C5-C6-C7 -179°; C5-C6-C7-N8 99°; C10-C11-C12-N13 177°; F1 on C2 axial; C3 on C2 equatorial | 0.000
- 2: F1-C2-C3-C4 36°; C3-C4-C5-C6 -96°; C4-C5-C6-C7 -180°; C5-C6-C7-N8 -99°; C10-C11-C12-N13 177°; F1 on C2 axial; C3 on C2 equatorial | 0.035
- 3: F1-C2-C3-C4 22°; C3-C4-C5-C6 -122°; C4-C5-C6-C7 61°; C5-C6-C7-N8 29°; C10-C11-C12-N13 0°; F1 on C2 axial; C3 on C2 equatorial | 0.042
- 4: F1-C2-C3-C4 -34°; C3-C4-C5-C6 97°; C4-C5-C6-C7 55°; C5-C6-C7-N8 -97°; C10-C11-C12-N13 3°; F1 on C2 axial; C3 on C2 equatorial | 0.125
- 5: F1-C2-C3-C4 172°; C3-C4-C5-C6 -106°; C4-C5-C6-C7 167°; C5-C6-C7-N8 -63°; C10-C11-C12-N13 -2°; hydrogen bond N8-H···O23 1.98 Å | 0.161

F[C@]1(/C=C\CCc2[nH]ncc2/C=N\c2cccnc2)CCCOC1

- 1: F1-C2-C3-C4 -29°; C3-C4-C5-C6 89°; C4-C5-C6-C7 43°; C5-C6-C7-N8 86°; C10-C11-C12-N13 -12°; F1 on C2 equatorial; C3 on C2 axial | 0.000
- 2: F1-C2-C3-C4 34°; C3-C4-C5-C6 -95°; C4-C5-C6-C7 -54°; C5-C6-C7-N8 96°; C10-C11-C12-N13 -4°; F1 on C2 axial; C3 on C2 equatorial | 0.019
- 3: F1-C2-C3-C4 -40°; C3-C4-C5-C6 -103°; C4-C5-C6-C7 -49°; C5-C6-C7-N8 -87°; C10-C11-C12-N13 9°; F1 on C2 equatorial; C3 on C2 axial | 0.043
- 4: F1-C2-C3-C4 -34°; C3-C4-C5-C6 -130°; C4-C5-C6-C7 -178°; C5-C6-C7-N8 -102°; C10-C11-C12-N13 6°; F1 on C2 axial; C3 on C2 equatorial | 0.122
- 5: F1-C2-C3-C4 -14°; C3-C4-C5-C6 146°; C4-C5-C6-C7 -47°; C5-C6-C7-N8 142°; C10-C11-C12-N13 -22°; F1 on C2 equatorial; C3 on C2 axial | 0.123

NN[C@H](CC(=O)C1CCSCC1)Nc1c[nH]nc1CO

- 1: H21-N1-N2-C3 -20°; N1-N2-C3-C4 175°; N2-C3-C4-C5 167°; C3-C4-C5-O6 1°; C4-C5-C7-C8 64° | 0.000
- 2: H21-N1-N2-C3 -20°; N1-N2-C3-C4 173°; N2-C3-C4-C5 52°; C3-C4-C5-O6 -125°; C4-C5-C7-C8 179°; C5 on C7 axial; hydrogen bond O20-H···N17 2.11 Å | 0.023
- 3: H21-N1-N2-C3 138°; N1-N2-C3-C4 179°; N2-C3-C4-C5 88°; C3-C4-C5-O6 44°; C4-C5-C7-C8 -57°; C5 on C7 axial; hydrogen bond O20-H···N17 2.10 Å | 0.061
- 4: H21-N1-N2-C3 -47°; N1-N2-C3-C4 -169°; N2-C3-C4-C5 -55°; C3-C4-C5-O6 -67°; C4-C5-C7-C8 69°; C5 on C7 axial; hydrogen bond N13-H···O6 2.19 Å; hydrogen bond O20-H···N17 2.14 Å | 0.111
- 5: H21-N1-N2-C3 -61°; N1-N2-C3-C4 -51°; N2-C3-C4-C5 77°; C3-C4-C5-O6 41°; C4-C5-C7-C8 173°; C5 on C7 axial | 0.154

N#CCC[C@H](O)[C@H](O)C1CCC1

- 1: C2-C3-C4-C5 -65°; C3-C4-C5-O6 -63°; C4-C5-O6-H18 -169°; C4-C5-C7-O8 176°; C5-C7-O8-H20 72°; hydrogen bond O6-H···O8 2.24 Å | 0.000
- 2: C2-C3-C4-C5 -65°; C3-C4-C5-O6 -64°; C4-C5-O6-H18 -168°; C4-C5-C7-O8 176°; C5-C7-O8-H20 75°; hydrogen bond O6-H···O8 2.25 Å | 0.009
- 3: C2-C3-C4-C5 -58°; C3-C4-C5-O6 -55°; C4-C5-O6-H18 158°; C4-C5-C7-O8 64°; C5-C7-O8-H20 46°; hydrogen bond O8-H···O6 2.24 Å | 0.016
- 4: C2-C3-C4-C5 -70°; C3-C4-C5-O6 -157°; C4-C5-O6-H18 -173°; C4-C5-C7-O8 -179°; C5-C7-O8-H20 -171°; hydrogen bond O6-H···O8 2.20 Å | 0.045
- 5: C2-C3-C4-C5 87°; C3-C4-C5-O6 62°; C4-C5-O6-H18 -96°; C4-C5-C7-O8 73°; C5-C7-O8-H20 -164°; hydrogen bond O6-H···O8 2.11 Å | 0.050